Calculated bond lengths and angles (gas phase, atoms numbered as in the SMILES, hydrogens last)

**CC[C@@H]1CC[C@@H](S)C[C@@H]1C1CC1**

bond	length (Å)
C1-C2	1.523
C2-C3	1.527
C3-C4	1.529
C4-C5	1.526
C5-C6	1.523
C6-S7	1.817
C6-C8	1.523
C8-C9	1.534
C9-C10	1.514
C10-C11	1.503
C11-C12	1.504
C9-C3	1.540
C12-C10	1.503

angle	value (degrees)
C1-C2-C3	113.8
C2-C3-C4	111.1
C2-C3-C9	113.8
C4-C3-C9	110.6
C3-C4-C5	112.2
C4-C5-C6	111.2
C5-C6-S7	112.3
C5-C6-C8	110.7
S7-C6-C8	112.1
C6-C8-C9	112.0
C8-C9-C10	111.1
C8-C9-C3	109.6
C10-C9-C3	113.3
C9-C10-C11	120.7

**CC[C@@H]1CC[C@@H](S)C[C@H]1C1CC1**

bond	length (Å)
C1-C2	1.524
C2-C3	1.528
C3-C4	1.529
C4-C5	1.525
C5-C6	1.520
C6-S7	1.817
C6-C8	1.521
C8-C9	1.532
C9-C10	1.510
C10-C11	1.503
C11-C12	1.504
C9-C3	1.536
C12-C10	1.501

angle	value (degrees)
C1-C2-C3	114.1
C2-C3-C4	111.5
C2-C3-C9	112.1
C4-C3-C9	110.0
C3-C4-C5	112.8
C4-C5-C6	110.8
C5-C6-S7	112.5
C5-C6-C8	110.5
S7-C6-C8	112.3
C6-C8-C9	112.3
C8-C9-C10	109.5
C8-C9-C3	110.9
C10-C9-C3	113.0
C9-C10-C11	119.0

**CC[C@@H]1CC[C@H](S)C[C@H]1C1CC1**

bond	length (Å)
C1-C2	1.523
C2-C3	1.532
C3-C4	1.530
C4-C5	1.526
C5-C6	1.521
C6-S7	1.821
C6-C8	1.528
C8-C9	1.534
C9-C10	1.527
C10-C11	1.507
C11-C12	1.501
C9-C3	1.540
C12-C10	1.503

angle	value (degrees)
C1-C2-C3	113.5
C2-C3-C4	111.6
C2-C3-C9	112.8
C4-C3-C9	110.4
C3-C4-C5	111.7
C4-C5-C6	109.6
C5-C6-S7	112.7
C5-C6-C8	111.3
S7-C6-C8	106.8
C6-C8-C9	113.2
C8-C9-C10	114.0
C8-C9-C3	111.1
C10-C9-C3	110.9
C9-C10-C11	124.8

**C=C[C@@H](O/C=C/B(O)O)[S@@](C)=O**

bond	length (Å)
C1=C2	1.331
C2-C3	1.487
C3-O4	1.404
O4-C5	1.360
C5=C6	1.338
C6-B7	1.549
B7-O8	1.364
B7-O9	1.368
C3-S10	1.861
S10-C11	1.792
S10=O12	1.484

angle	value (degrees)
C1-C2-C3	124.2
C2-C3-O4	111.1
C2-C3-S10	110.6
O4-C3-S10	110.1
C3-O4-C5	118.3
O4-C5-C6	128.9
C5-C6-B7	118.9
C6-B7-O8	119.2
C6-B7-O9	123.2
O8-B7-O9	117.6
C3-S10-C11	96.7
C3-S10-O12	105.0
C11-S10-O12	107.8